Calculated bond dissociation enthalpies (isolated molecules, 298.15 K, some bonds left out, ±0.5 kcal/mol):

**CC(=O)C1CC(C(F)(F)F)CO1**

bond	radicals formed	bond dissociation enthalpy (kcal/mol)
C-C	acetyl radical, C[C]=O + FC(F)(F)C1C[CH]OC1	78.1
C-H	CC(=O)[C]1CC(C(F)(F)F)CO1 + hydrogen atom, [H]	81.1
C-C	methyl radical, [CH3] + O=[C]C1CC(C(F)(F)F)CO1	85.2
C-H	CC(=O)C1CC(C(F)(F)F)[CH]O1 + hydrogen atom, [H]	93.9
C-H	[CH2]C(=O)C1CC(C(F)(F)F)CO1 + hydrogen atom, [H]	95.9
C-C	CC(=O)C1C[CH]CO1 + F[C](F)F	98.2
C-H	CC(=O)C1[CH]C(C(F)(F)F)CO1 + hydrogen atom, [H]	99.1
C-H	CC(=O)C1C[C](C(F)(F)F)CO1 + hydrogen atom, [H]	99.7
C-F	CC(=O)C1CC([C](F)F)CO1 + fluorine atom, [F]	127.4

**CS(=O)(=O)C1CCCC(CN)N1**

bond	radicals formed	bond dissociation enthalpy (kcal/mol)
C-S	C[S](=O)=O + NCC1CCC[CH]N1	66.4
C-S	methyl radical, [CH3] + NCC1CCCC([S](=O)=O)N1	67.2
C-C	CS(=O)(=O)C1CCC[CH]N1 + [CH2]N	78.3
C-H	CS(=O)(=O)[C]1CCCC(CN)N1 + hydrogen atom, [H]	87.3
C-N	[CH2]C1CCCC(S(C)(=O)=O)N1 + amino radical, [NH2]	87.5
C-H	CS(=O)(=O)C1CCC[C](CN)N1 + hydrogen atom, [H]	91.3
C-H	CS(=O)(=O)C1CCCC([CH]N)N1 + hydrogen atom, [H]	92.4
N-H	CS(=O)(=O)C1CCCC(CN)[N]1 + hydrogen atom, [H]	97.3
C-H	CS(=O)(=O)C1C[CH]CC(CN)N1 + hydrogen atom, [H]	99.5
N-H	CS(=O)(=O)C1CCCC(C[NH])N1 + hydrogen atom, [H]	100.0
C-H	CS(=O)(=O)C1CC[CH]C(CN)N1 + hydrogen atom, [H]	100.9
C-H	[CH2]S(=O)(=O)C1CCCC(CN)N1 + hydrogen atom, [H]	104.2

**Fc1ccc(CC(F)S)cc1**

bond	radicals formed	bond dissociation enthalpy (kcal/mol)
C-S	F[CH]Cc1ccc(F)cc1 + sulfanyl radical, [SH]	76.2
C-C	[CH2]c1ccc(F)cc1 + F[CH]S	77.2
S-H	Fc1ccc(CC(F)[S])cc1 + hydrogen atom, [H]	88.1
C-H	Fc1ccc([CH]C(F)S)cc1 + hydrogen atom, [H]	89.9
C-H	F[C](S)Cc1ccc(F)cc1 + hydrogen atom, [H]	96.6
C-C	Fc1cc[c]cc1 + [CH2]C(F)S	104.1
C-F	Fc1ccc(C[CH]S)cc1 + fluorine atom, [F]	107.9
C-H	Fc1c[c]c(CC(F)S)cc1 + hydrogen atom, [H]	113.1
C-H	Fc1[c]cc(CC(F)S)cc1 + hydrogen atom, [H]	115.3
C-F	fluorine atom, [F] + FC(S)Cc1cc[c]cc1	126.6

**CC(=O)Oc1ccnc(N(C)C)n1**

bond	radicals formed	bond dissociation enthalpy (kcal/mol)
C-O	acetyl radical, C[C]=O + CN(C)c1nccc([O])n1	81.8
C-N	C[N]c1nccc(OC(C)=O)n1 + methyl radical, [CH3]	83.7
C-C	methyl radical, [CH3] + CN(C)c1nccc(O[C]=O)n1	91.4
C-H	[CH2]N(C)c1nccc(OC(C)=O)n1 + hydrogen atom, [H]	91.6
C-O	CC([O])=O + CN(C)c1n[c]ccn1	97.6
C-H	[CH2]C(=O)Oc1ccnc(N(C)C)n1 + hydrogen atom, [H]	98.6
C-N	CC(=O)Oc1ccn[c]n1 + C[N]C	104.0
C-H	CC(=O)Oc1c[c]nc(N(C)C)n1 + hydrogen atom, [H]	106.6
C-H	CC(=O)Oc1[c]cnc(N(C)C)n1 + hydrogen atom, [H]	116.1